Calculated bonds broken and formed (gas phase, 298.15 K, bond dissociation enthalpies in kcal/mol, ±0.5 kcal/mol)

CC(C)CC(=O)Br + BrBr (bromine) → CC(CBr)CC(=O)Br + Br (hydrogen bromide); broken C-H in CC(C)CC(=O)Br 102.1, Br-Br in BrBr (bromine) 46.0; formed C-Br in CC(CBr)CC(=O)Br 72.0, H-Br in Br (hydrogen bromide) 87.2; ΔH 148.1 - 159.2 = -11.1 kcal/mol

O=C(Br)CBr + O (water) → O=C(O)CBr + Br (hydrogen bromide); broken C-Br in O=C(Br)CBr 65.8, O-H in O (water) 118.6; formed C-O in O=C(O)CBr 106.3, Br-H in Br (hydrogen bromide) 87.2; ΔH 184.4 - 193.5 = -9.1 kcal/mol

O=C(Br)CC(F)(F)F + C (methane) → CC(F)(F)F + CC(=O)Br; broken C-C in O=C(Br)CC(F)(F)F 91.0, C-H in C (methane) 104.7; formed C-C in CC(F)(F)F 102.9, C-H in CC(=O)Br 97.9; ΔH 195.7 - 200.8 = -5.1 kcal/mol